**Isomers (computed, gas phase, 298.15 K)**

C6H10O3S (±1.9 kJ/mol)

isomer: enthalpy above the lowest of these (kJ/mol)
CCOC(=S)CCC(=O)O: 0.0
CCCC(=S)OCC(=O)O: 21.3
COCCC(=S)OCC=O: 172.8
OCCC(=S)OC[C@H]1CO1: 223.2

C13H21F2NO4S (±1.3 kJ/mol)

O=CCO[C@]1(CN[C@@H]2CCCOC2)O[C@H](CC(F)F)CS1: 0.0
O=CCO[C@]1(CN[C@H]2CCCOC2)O[C@@H](CC(F)F)CS1: 1.3
O=CCO[C@]1(CN[C@H]2CCCOC2)O[C@H](CC(F)F)CS1: 2.9
O=CCO[C@]1(CN[C@@H]2CCCOC2)O[C@@H](CC(F)F)CS1: 7.4

C8H10BN5O3 (±3 kJ/mol)

OB(O)N(COc1cnccn1)c1cc[nH]n1: 0.0
C[C@H](Cc1ccnnc1B(O)O)c1nnno1: 264.7

C10H15NO4 (±1 kJ/mol)

O=C(O)[C@]12CCC[C@H]1[C@@H](/C=N/O)CCO2: 0.0
O=C(O)[C@]12CCC[C@H]1[C@H](/C=N\O)CCO2: 1.6
O=C(O)[C@]12CCC[C@H]1[C@@H](/C=N\O)CCO2: 1.8
O=C(O)[C@]12CCC[C@@H]1[C@H](/C=N/O)CCO2: 21.9